Computed bonds broken and formed (gas phase, 298.15 K, bond dissociation enthalpies in kcal/mol, ±0.6 kcal/mol)

C#Cc1ccc(N(C)C)nn1 + BrBr → CN(C)c1ccc(Br)nn1 + C#CBr
Broken: C-C in C#Cc1ccc(N(C)C)nn1 135.4, Br-Br in BrBr 46.0
Formed: C-Br in CN(C)c1ccc(Br)nn1 78.5, C-Br in C#CBr 95.3
ΔH = 181.4 - 173.8 = 7.6 kcal/mol

COc1ccc(CC(=O)C(=O)CCCl)cc1 + [H][H] → O=CC(=O)CCCl + COc1ccc(C)cc1
Broken: C-C in COc1ccc(CC(=O)C(=O)CCCl)cc1 72.8, H-H in [H][H] 104.1
Formed: C-H in O=CC(=O)CCCl 88.9, C-H in COc1ccc(C)cc1 88.9
ΔH = 176.9 - 177.8 = -0.9 kcal/mol

CS(=O)(=O)c1nccc(F)n1 + CCl → Cc1cc(F)nc(S(C)(=O)=O)n1 + Cl
Broken: C-H in CS(=O)(=O)c1nccc(F)n1 109.3, C-Cl in CCl 83.6
Formed: C-C in Cc1cc(F)nc(S(C)(=O)=O)n1 104.0, H-Cl in Cl 103.0
ΔH = 192.9 - 207.0 = -14.1 kcal/mol

Cc1ccc(F)cc1S + ClCl → Cl + Cc1ccc(F)c(Cl)c1S
Broken: H-C in Cc1ccc(F)cc1S 114.4, Cl-Cl in ClCl 57.8
Formed: H-Cl in Cl 103.0, C-Cl in Cc1ccc(F)c(Cl)c1S 96.8
ΔH = 172.2 - 199.8 = -27.6 kcal/mol

CC=Cc1cccc(O)c1 + CCl → CC=Cc1cccc(OC)c1 + Cl
Broken: O-H in CC=Cc1cccc(O)c1 87.3, C-Cl in CCl 83.6
Formed: O-C in CC=Cc1cccc(OC)c1 64.8, H-Cl in Cl 103.0
ΔH = 170.9 - 167.8 = 3.1 kcal/mol